Computed tautomeric equilibria (gas phase, 298.15 K, machine-learned potential, ±2 kJ/mol)

| tautomer A | tautomer B | ΔH (A to B) (kJ/mol) | ΔG (A to B) (kJ/mol) |
| --- | --- | --- | --- |
| CN(C)c1c[nH]c(=O)cn1 | CN(C)c1cnc(O)cn1 | -17 | -19 |
| C#CC=C=[N+]([O-])O | C#CC=C[N+](=O)[O-] | -166 | -162 |
| C=C(N)c1ccc(OC)cc1 | COc1ccc(C(C)=N)cc1 | -18 | -19 |
| C=C(O)c1cc(C(C)(C)C)on1 | CC(=O)c1cc(C(C)(C)C)on1 | -40 | -43 |